**Conformers, computed (gas phase, atoms numbered as in the SMILES, hydrogens last, machine-learned potential, ±0.1 kcal/mol)**

C#Cc1c(/C=N/O)cc2cc(F)ccc2c1C=O

conformer	shape	energy above the lowest (kcal/mol)
1	C3-C4-C5-N6 174°; C5-N6-O7-H21 179°; C15-C16-C17-O18 1°	0.00
2	C3-C4-C5-N6 13°; C5-N6-O7-H21 -180°; C15-C16-C17-O18 -15°	3.57
3	C3-C4-C5-N6 -177°; C5-N6-O7-H21 -180°; C15-C16-C17-O18 147°	4.09

C#Cc1c(/C=N\O)cc2cc(F)ccc2c1C=O

conformer	shape	energy above the lowest (kcal/mol)
1	C3-C4-C5-N6 -155°; C5-N6-O7-H21 176°; C15-C16-C17-O18 0°	0.00
2	C3-C4-C5-N6 69°; C5-N6-O7-H21 -179°; C15-C16-C17-O18 -2°	2.27
3	C3-C4-C5-N6 -158°; C5-N6-O7-H21 176°; C15-C16-C17-O18 -146°	4.20